Computed bonds broken and formed (isolated molecules, 298.15 K, bond dissociation enthalpies in kcal/mol, ±0.6 kcal/mol)

CC(C)(C)CC(=O)C(=O)CS(C)(=O)=O + hydrogen fluoride (F) → CS(=O)(=O)CC(=O)C(=O)CF + isobutane (CC(C)C)
Broken: C-C in CC(C)(C)CC(=O)C(=O)CS(C)(=O)=O 80.5, F-H in hydrogen fluoride (F) 136.3
Formed: C-F in CS(=O)(=O)CC(=O)C(=O)CF 100.6, C-H in isobutane (CC(C)C) 96.8
ΔH = 216.8 - 197.4 = 19.4 kcal/mol

CNS(=O)(=O)CC(=O)OC + hydrogen peroxide (OO) → water (O) + COC(=O)CS(=O)(=O)NCO
Broken: H-C in CNS(=O)(=O)CC(=O)OC 95.9, O-O in hydrogen peroxide (OO) 50.1
Formed: H-O in water (O) 118.6, C-O in COC(=O)CS(=O)(=O)NCO 95.4
ΔH = 146.0 - 214.0 = -68.0 kcal/mol